Conformers (calculated, gas phase, atoms numbered as in the SMILES, hydrogens last, machine-learned potential, ±0.4 kJ/mol):

O=C(O)CC/N=C/c1ccc([N+](=O)[O-])cc1:

conformer	shape	relative energy (kJ/mol)
1	O1-C2-O3-H17 -1°; O1-C2-C4-C5 -16°; C2-C4-C5-N6 -71°; C4-C5-N6-C7 114°; N6-C7-C8-C9 -5°	0.00
2	O1-C2-O3-H17 0°; O1-C2-C4-C5 -19°; C2-C4-C5-N6 -70°; C4-C5-N6-C7 116°; N6-C7-C8-C9 0°	0.00
3	O1-C2-O3-H17 0°; O1-C2-C4-C5 -4°; C2-C4-C5-N6 176°; C4-C5-N6-C7 124°; N6-C7-C8-C9 180°	5.21
4	O1-C2-O3-H17 0°; O1-C2-C4-C5 -136°; C2-C4-C5-N6 62°; C4-C5-N6-C7 -121°; N6-C7-C8-C9 179°	6.54

O=C(O)CC/N=C\c1ccncc1:

conformer	shape	relative energy (kJ/mol)
1	O1-C2-O3-H14 0°; O1-C2-C4-C5 13°; C2-C4-C5-N6 70°; C4-C5-N6-C7 -130°; N6-C7-C8-C9 129°	0.00
2	O1-C2-O3-H14 -177°; O1-C2-C4-C5 137°; C2-C4-C5-N6 63°; C4-C5-N6-C7 145°; N6-C7-C8-C9 -142°; hydrogen bond O3-H···N6 1.83 Å	1.59
3	O1-C2-O3-H14 0°; O1-C2-C4-C5 -2°; C2-C4-C5-N6 175°; C4-C5-N6-C7 147°; N6-C7-C8-C9 -143°	2.07

O=C(O)C/N=C/Br:

conformer	shape	relative energy (kJ/mol)
1	O1-C2-O3-H8 -179°; O1-C2-C4-N5 167°; C2-C4-N5-C6 -141°; hydrogen bond O3-H···N5 2.00 Å	0.00
2	O1-C2-O3-H8 1°; O1-C2-C4-N5 26°; C2-C4-N5-C6 -70°	2.66
3	O1-C2-O3-H8 2°; O1-C2-C4-N5 -135°; C2-C4-N5-C6 -116°	4.17
4	O1-C2-O3-H8 0°; O1-C2-C4-N5 0°; C2-C4-N5-C6 179°	12.41

O=C(O)C/N=C\Br:

conformer	shape	relative energy (kJ/mol)
1	O1-C2-O3-H8 -180°; O1-C2-C4-N5 -180°; C2-C4-N5-C6 179°; hydrogen bond O3-H···N5 1.98 Å	0.00
2	O1-C2-O3-H8 -1°; O1-C2-C4-N5 -9°; C2-C4-N5-C6 82°	0.42
3	O1-C2-O3-H8 0°; O1-C2-C4-N5 -149°; C2-C4-N5-C6 -104°	4.36
4	O1-C2-O3-H8 0°; O1-C2-C4-N5 0°; C2-C4-N5-C6 180°	4.53
5	O1-C2-O3-H8 0°; O1-C2-C4-N5 -170°; C2-C4-N5-C6 -90°	4.58

O=C(O)C/N=C/F:

conformer	shape	relative energy (kJ/mol)
1	O1-C2-O3-H8 -1°; O1-C2-C4-N5 -26°; C2-C4-N5-C6 68°	0.00
2	O1-C2-O3-H8 -180°; O1-C2-C4-N5 179°; C2-C4-N5-C6 -179°; hydrogen bond O3-H···N5 1.96 Å	0.67
3	O1-C2-O3-H8 2°; O1-C2-C4-N5 -135°; C2-C4-N5-C6 -115°	2.17
4	O1-C2-O3-H8 0°; O1-C2-C4-N5 0°; C2-C4-N5-C6 -180°	10.92

O=C(O)C/N=C\c1ccc(Cl)cc1:

conformer	shape	relative energy (kJ/mol)
1	O1-C2-O3-H14 179°; O1-C2-C4-N5 -173°; C2-C4-N5-C6 157°; N5-C6-C7-C8 -152°; hydrogen bond O3-H···N5 1.91 Å	0.00
2	O1-C2-O3-H14 -1°; O1-C2-C4-N5 -36°; C2-C4-N5-C6 104°; N5-C6-C7-C8 -51°	6.11
3	O1-C2-O3-H14 178°; O1-C2-C4-N5 -163°; C2-C4-N5-C6 136°; N5-C6-C7-C8 -55°; hydrogen bond O3-H···N5 1.97 Å	8.19